# Computed enthalpies of isomers (gas phase, 298.15 K)

## C9H11F3O (±0.01 eV)

isomer                          enthalpy above the lowest of these (eV)
C=CO[C@@H](/C=C\C1CC1)C(F)(F)F  0.000
C=CO[C@@H](/C=C/C1CC1)C(F)(F)F  0.026

## C10H10N2O4 (±0.03 eV)

isomer                               enthalpy above the lowest of these (eV)
NC(=O)CC(=O)Nc1cccc(C(=O)O)c1        0.000
CC(=O)CC(=O)Nc1cccc([N+](=O)[O-])c1  3.951
CC(=O)c1cccc(NC(=O)C[N+](=O)[O-])c1  4.049

## C14H21N3O4S2 (±0.014 eV)

isomer                                               enthalpy above the lowest of these (eV)
C[C@@](COC(=O)c1ccncc1)(CS(N)(=O)=O)N1CC[C@H](S)C1   0.000
C[C@@](COC(=O)c1ccncc1)(CS(N)(=O)=O)N1CC[C@@H](S)C1  0.000

## C10H9NO5 (±0.011 eV)

isomer                                      enthalpy above the lowest of these (eV)
O=C(O)/C=C/[C@@H](O)c1ccc([N+](=O)[O-])cc1  0.007
O=C(O)/C=C\[C@@H](O)c1ccc([N+](=O)[O-])cc1  0.000